**Reaction thermochemistry, calculated (gas phase, 298.15 K, ±0.8 kcal/mol)**

reaction: type, reaction enthalpy (kcal/mol), Gibbs energy of reaction (kcal/mol)
- C=C(C)c1cc(-c2ccc([N+](=O)[O-])cc2)on1 + Cl (hydrogen chloride) ⇌ CC(C)(Cl)c1cc(-c2ccc([N+](=O)[O-])cc2)on1: addition of hydrogen chloride to the C=C bond, -13.4, -2.2
- C=C(C)c1cc(C(F)(F)F)on1 + ClCl (chlorine) ⇌ C=C(C)c1noc(C(F)(F)F)c1Cl + Cl (hydrogen chloride): chlorination of the aromatic ring, -21.1, -20.3
- C=C(C)c1cc(C(F)F)no1 + Cl (hydrogen chloride) ⇌ CC(CCl)c1cc(C(F)F)no1: addition of hydrogen chloride to the C=C bond, -10.1, 0.6
- C=CCc1cc(CC(=O)O)no1 + ClCl (chlorine) ⇌ C=CCc1onc(CC(=O)O)c1Cl + Cl (hydrogen chloride): chlorination of the aromatic ring, -25.5, -24.7
- C=CCc1cc(CC)no1 + O[N+](=O)[O-] (nitric acid) ⇌ C=CCc1onc(CC)c1[N+](=O)[O-] + O (water): nitration of the aromatic ring with nitric acid, -27.3, -25.3
- C=CCc1cc(CC)on1 + C=CC=C (1,3-butadiene) ⇌ CCc1cc(CC2CC=CCC2)no1: Diels-Alder reaction with 1,3-butadiene, -40.5, -25.4
- C=CCc1ccon1 + C=CC=C (1,3-butadiene) ⇌ C1=CCC(Cc2ccon2)CC1: Diels-Alder reaction with 1,3-butadiene, -40.5, -25.6
- C=Cc1cc(C(=O)O)on1 + C (methane) ⇌ C=C (ethylene) + Cc1cc(C(=O)O)on1: exchange of groups with methane, 5.7, 4.6